Conformers, calculated (gas phase, atoms numbered as in the SMILES, hydrogens last, machine-learned potential, ±0.004 eV)

C/N=C(\Cc1ccc(OC)cc1)B(O)O

conformer: shape | relative energy (eV)
- 1: N2-C3-C4-C5 -85°; C3-C4-C5-C6 -75°; C7-C8-O9-C10 0°; N2-C3-B13-O14 -1°; C3-B13-O14-H28 1°; hydrogen bond O14-H···N2 2.18 Å | 0.000
- 2: N2-C3-C4-C5 -77°; C3-C4-C5-C6 -58°; C7-C8-O9-C10 2°; N2-C3-B13-O14 0°; C3-B13-O14-H28 0°; hydrogen bond O14-H···N2 2.16 Å | 0.165

C/N=C(/Cc1ccc(OC)cc1)C1CCC1

- 1: N2-C3-C4-C5 115°; C3-C4-C5-C6 -54°; C7-C8-O9-C10 180°; N2-C3-C13-C14 169° | 0.000
- 2: N2-C3-C4-C5 -104°; C3-C4-C5-C6 54°; C7-C8-O9-C10 179°; N2-C3-C13-C14 83° | 0.000
- 3: N2-C3-C4-C5 118°; C3-C4-C5-C6 134°; C7-C8-O9-C10 1°; N2-C3-C13-C14 170° | 0.000
- 4: N2-C3-C4-C5 -115°; C3-C4-C5-C6 -125°; C7-C8-O9-C10 -179°; N2-C3-C13-C14 -168° | 0.002

C/N=C(\Cc1ccc(OC)cc1)C1CCC1

- 1: N2-C3-C4-C5 -123°; C3-C4-C5-C6 66°; C7-C8-O9-C10 179°; N2-C3-C13-C14 -17° | 0.000
- 2: N2-C3-C4-C5 -114°; C3-C4-C5-C6 -125°; C7-C8-O9-C10 1°; N2-C3-C13-C14 -108° | 0.001
- 3: N2-C3-C4-C5 -121°; C3-C4-C5-C6 -114°; C7-C8-O9-C10 179°; N2-C3-C13-C14 -14° | 0.004
- 4: N2-C3-C4-C5 -97°; C3-C4-C5-C6 -147°; C7-C8-O9-C10 -179°; N2-C3-C13-C14 2° | 0.017
- 5: N2-C3-C4-C5 59°; C3-C4-C5-C6 47°; C7-C8-O9-C10 180°; N2-C3-C13-C14 -103° | 0.034

C/N=C(/Cc1ccc(OC)cc1)[C@H]1CO1

- 1: N2-C3-C4-C5 -104°; C3-C4-C5-C6 -114°; C7-C8-O9-C10 1°; N2-C3-C13-C14 114° | 0.000
- 2: N2-C3-C4-C5 -104°; C3-C4-C5-C6 65°; C7-C8-O9-C10 0°; N2-C3-C13-C14 114° | 0.004
- 3: N2-C3-C4-C5 101°; C3-C4-C5-C6 -76°; C7-C8-O9-C10 -1°; N2-C3-C13-C14 108° | 0.041
- 4: N2-C3-C4-C5 106°; C3-C4-C5-C6 113°; C7-C8-O9-C10 179°; N2-C3-C13-C14 -106° | 0.084
- 5: N2-C3-C4-C5 -122°; C3-C4-C5-C6 64°; C7-C8-O9-C10 -179°; N2-C3-C13-C14 -121° | 0.099

C/N=C(\Cc1ccc(OC)cc1)[C@H]1CO1

- 1: N2-C3-C4-C5 -90°; C3-C4-C5-C6 -153°; C7-C8-O9-C10 -179°; N2-C3-C13-C14 148° | 0.000
- 2: N2-C3-C4-C5 -87°; C3-C4-C5-C6 -165°; C7-C8-O9-C10 179°; N2-C3-C13-C14 148° | 0.000
- 3: N2-C3-C4-C5 -91°; C3-C4-C5-C6 32°; C7-C8-O9-C10 -179°; N2-C3-C13-C14 148° | 0.006
- 4: N2-C3-C4-C5 -90°; C3-C4-C5-C6 -157°; C7-C8-O9-C10 -1°; N2-C3-C13-C14 149° | 0.007
- 5: N2-C3-C4-C5 72°; C3-C4-C5-C6 -120°; C7-C8-O9-C10 1°; N2-C3-C13-C14 139° | 0.013

C/N=C(/Cc1ccc(OC)cc1)OC

- 1: N2-C3-C4-C5 -105°; C3-C4-C5-C6 -141°; C7-C8-O9-C10 180°; N2-C3-O13-C14 -172° | 0.000
- 2: N2-C3-C4-C5 -105°; C3-C4-C5-C6 -138°; C7-C8-O9-C10 0°; N2-C3-O13-C14 -173° | 0.004